A distorted molecule, computed positions (Å), relaxed positions (Å), forces (eV/Å, ±0.009) and work on the way back, half of force times distance (eV). Atoms in the order of the SMILES, hydrogens last

# CSCS

Positions:
C1 -0.827 -1.246 -0.543
S2 -1.014 0.541 0.146
C3 0.480 0.772 0.699
S4 1.994 0.741 -0.407
H5 0.015 -1.254 -1.167
H6 -1.898 -1.384 -1.197
H7 -0.770 -1.894 0.423
H8 0.633 0.151 1.508
H9 0.254 1.919 1.279
H10 1.438 1.689 -1.169

Relaxed positions:
C1 -0.884 -1.194 -0.517
S2 -1.175 0.499 0.010
C3 0.395 0.828 0.821
S4 1.864 0.812 -0.242
H5 -0.006 -1.244 -1.157
H6 -1.760 -1.507 -1.080
H7 -0.760 -1.850 0.343
H8 0.586 0.081 1.590
H9 0.294 1.797 1.304
H10 1.447 1.778 -1.068

Forces:
C1 -4.517 0.713 1.576
S2 -4.665 -2.316 -3.473
C3 3.492 5.031 2.350
S4 -1.159 0.324 0.624
H5 1.058 -0.239 -0.746
H6 3.177 0.012 1.985
H7 -0.110 0.775 -2.147
H8 1.143 -1.384 1.689
H9 1.343 -2.914 -1.603
H10 0.238 -0.003 -0.255

Work:
C1 0.168
S2 0.660
C3 0.136
S4 0.138
H5 -0.016
H6 0.335
H7 0.102
H8 0.091
H9 0.185
H10 -0.012

Sum of the work: 1.787 eV. Energy above the relaxed shape: 1.894 eV